Calculated tautomers (gas phase, 298.15 K, ±2 kJ/mol):

{"tautomer_a": "CS(=O)(=O)C1CCCC(=[N+]([O-])O)N1", "tautomer_b": "CS(=O)(=O)C1CCCC([N+](=O)[O-])N1", "delta_h_a_to_b_kj_per_mol": -28.6, "delta_g_a_to_b_kj_per_mol": -28.0, "b_at_equilibrium": ">99"}